Calculated bond strengths (isolated molecules, 298.15 K, ±0.02 eV)

CCC1C=CC=CC=C1

| bond | radicals formed | bond dissociation enthalpy (eV) |
| --- | --- | --- |
| C-C | [CH3] + [CH2]C1C=CC=CC=C1 | 3.911 |
| C-C | [CH2]C + [CH]1C=CC=CC=C1 | 2.742 |
| C-H | [CH2]CC1C=CC=CC=C1 + [H] | 4.387 |
| C-H | C[CH]C1C=CC=CC=C1 + [H] | 4.315 |
| C-H | CC[C]1C=CC=CC=C1 + [H] | 3.199 |
| C-H | CCC1[C]=CC=CC=C1 + [H] | 4.734 |
| C-H | CCC1C=[C]C=CC=C1 + [H] | 4.646 |
| C-H | CCC1C=C[C]=CC=C1 + [H] | 4.687 |

CSCC=Cc1ccc([N+](=O)[O-])cc1

| bond | radicals formed | bond dissociation enthalpy (eV) |
| --- | --- | --- |
| C-S | [CH3] + O=[N+]([O-])c1ccc(C=CC[S])cc1 | 3.259 |
| C-S | C[S] + [CH2]C=Cc1ccc([N+](=O)[O-])cc1 | 2.368 |
| C-C | [CH2]SC + [CH]=Cc1ccc([N+](=O)[O-])cc1 | 4.108 |
| C-C | [CH]=CCSC + O=[N+]([O-])c1cc[c]cc1 | 5.116 |
| C-H | [CH2]SCC=Cc1ccc([N+](=O)[O-])cc1 + [H] | 4.088 |
| C-H | CS[CH]C=Cc1ccc([N+](=O)[O-])cc1 + [H] | 3.369 |
| C-H | CSC[C]=Cc1ccc([N+](=O)[O-])cc1 + [H] | 4.681 |
| C-H | CSCC=[C]c1ccc([N+](=O)[O-])cc1 + [H] | 4.472 |
| C-H | CSCC=Cc1[c]cc([N+](=O)[O-])cc1 + [H] | 4.892 |
| C-H | CSCC=Cc1c[c]c([N+](=O)[O-])cc1 + [H] | 5.007 |
| C-N | CSCC=Cc1cc[c]cc1 + O=[N+][O-] | 3.215 |

CS(=O)(=O)c1coc(Br)n1

| bond | radicals formed | bond dissociation enthalpy (eV) |
| --- | --- | --- |
| C-S | [CH3] + O=[S](=O)c1coc(Br)n1 | 3.126 |
| C-S | C[S](=O)=O + Brc1n[c]co1 | 3.612 |
| C-Br | CS(=O)(=O)c1co[c]n1 + [Br] | 3.555 |
| C-H | [CH2]S(=O)(=O)c1coc(Br)n1 + [H] | 4.443 |
| C-H | CS(=O)(=O)c1[c]oc(Br)n1 + [H] | 5.367 |

C=Cc1ccc(O)nn1

| bond | radicals formed | bond dissociation enthalpy (eV) |
| --- | --- | --- |
| C-C | [CH]=C + Oc1cc[c]nn1 | 4.962 |
| C-O | C=Cc1cc[c]nn1 + [OH] | 5.028 |
| C-H | [CH]=Cc1ccc(O)nn1 + [H] | 4.801 |
| C-H | C=[C]c1ccc(O)nn1 + [H] | 4.629 |
| C-H | C=Cc1[c]cc(O)nn1 + [H] | 4.810 |
| C-H | C=Cc1c[c]c(O)nn1 + [H] | 4.899 |
| O-H | C=Cc1ccc([O])nn1 + [H] | 4.148 |

CN(C)C1CCCC(C(C)(C)C)C1

| bond | radicals formed | bond dissociation enthalpy (eV) |
| --- | --- | --- |
| C-N | [CH3] + C[N]C1CCCC(C(C)(C)C)C1 | 3.321 |
| C-N | C[N]C + CC(C)(C)C1C[CH]CCC1 | 3.364 |
| C-C | CN(C)C1C[CH]CCC1 + C[C](C)C | 3.609 |
| C-C | C[C](C)C1CCCC(N(C)C)C1 + [CH3] | 3.717 |
| C-H | [CH2]N(C)C1CCCC(C(C)(C)C)C1 + [H] | 3.941 |
| C-H | CN(C)[C]1CCCC(C(C)(C)C)C1 + [H] | 3.994 |
| C-H | CN(C)C1[CH]CCC(C(C)(C)C)C1 + [H] | 4.281 |
| C-H | CN(C)C1C[CH]CC(C(C)(C)C)C1 + [H] | 4.279 |
| C-H | CN(C)C1CC[CH]C(C(C)(C)C)C1 + [H] | 4.266 |
| C-H | CN(C)C1CCC[C](C(C)(C)C)C1 + [H] | 4.215 |
| C-H | [CH2]C(C)(C)C1CCCC(N(C)C)C1 + [H] | 4.401 |
| C-H | CN(C)C1[CH]C(C(C)(C)C)CCC1 + [H] | 4.236 |

C#Cc1cccc(NC(C)=O)c1CO

| bond | radicals formed | bond dissociation enthalpy (eV) |
| --- | --- | --- |
| C-C | [C]#C + CC(=O)Nc1ccc[c]c1CO | 6.050 |
| C-N | C#Cc1ccc[c]c1CO + CC([NH])=O | 4.846 |
| C-N | C#Cc1cccc([NH])c1CO + C[C]=O | 3.737 |
| C-C | C#Cc1cccc(N[C]=O)c1CO + [CH3] | 3.834 |
| C-C | C#Cc1[c]c(NC(C)=O)ccc1 + [CH2]O | 4.488 |
| C-O | C#Cc1cccc(NC(C)=O)c1[CH2] + [OH] | 3.633 |
| C-H | [C]#Cc1cccc(NC(C)=O)c1CO + [H] | 5.634 |
| C-H | C#Cc1[c]ccc(NC(C)=O)c1CO + [H] | 4.964 |
| C-H | C#Cc1c[c]cc(NC(C)=O)c1CO + [H] | 4.897 |
| C-H | C#Cc1cc[c]c(NC(C)=O)c1CO + [H] | 4.914 |
| N-H | C#Cc1cccc([N]C(C)=O)c1CO + [H] | 4.305 |
| C-H | C#Cc1cccc(NC([CH2])=O)c1CO + [H] | 4.245 |
| C-H | C#Cc1cccc(NC(C)=O)c1[CH]O + [H] | 3.681 |
| O-H | C#Cc1cccc(NC(C)=O)c1C[O] + [H] | 4.626 |

CSCC(=O)c1cccc(CN)c1

| bond | radicals formed | bond dissociation enthalpy (eV) |
| --- | --- | --- |
| C-S | [CH3] + NCc1cccc(C(=O)C[S])c1 | 3.254 |
| C-S | C[S] + [CH2]C(=O)c1cccc(CN)c1 | 2.935 |
| C-C | [CH2]SC + NCc1cccc([C]=O)c1 | 3.317 |
| C-C | CSC[C]=O + NCc1c[c]ccc1 | 4.282 |
| C-C | CSCC(=O)c1c[c]ccc1 + [CH2]N | 4.148 |
| C-N | [CH2]c1cccc(C(=O)CSC)c1 + [NH2] | 3.200 |
| C-H | [CH2]SCC(=O)c1cccc(CN)c1 + [H] | 4.091 |
| C-H | CS[CH]C(=O)c1cccc(CN)c1 + [H] | 3.666 |
| C-H | CSCC(=O)c1[c]ccc(CN)c1 + [H] | 4.847 |
| C-H | CSCC(=O)c1c[c]cc(CN)c1 + [H] | 4.881 |
| C-H | CSCC(=O)c1cc[c]c(CN)c1 + [H] | 4.880 |
| C-H | CSCC(=O)c1cccc([CH]N)c1 + [H] | 3.480 |
| N-H | CSCC(=O)c1cccc(C[NH])c1 + [H] | 4.339 |
| C-H | CSCC(=O)c1[c]c(CN)ccc1 + [H] | 4.846 |

CCNS(=O)(=O)CBr

| bond | radicals formed | bond dissociation enthalpy (eV) |
| --- | --- | --- |
| C-C | [CH3] + [CH2]NS(=O)(=O)CBr | 3.728 |
| C-N | [CH2]C + [NH]S(=O)(=O)CBr | 3.945 |
| N-S | CC[NH] + O=[S](=O)CBr | 3.357 |
| C-S | CCN[S](=O)=O + [CH2]Br | 3.025 |
| C-Br | [CH2]S(=O)(=O)NCC + [Br] | 2.999 |
| C-H | [CH2]CNS(=O)(=O)CBr + [H] | 4.465 |
| C-H | C[CH]NS(=O)(=O)CBr + [H] | 4.092 |
| N-H | CC[N]S(=O)(=O)CBr + [H] | 4.414 |
| C-H | CCNS(=O)(=O)[CH]Br + [H] | 4.287 |